## Heats of reaction (calculated, isolated molecules, 298.15 K, machine-learned potential, ±2 kJ/mol)

| reaction | type | ΔH (kJ/mol) |
| --- | --- | --- |
| O=C(O)COCC(F)(F)F + C = CCOCC(F)(F)F + O=CO | exchange of groups with methane | 24 |
| O=C(O)COCC1CC1 = COCC1CC1 + O=C=O | loss of carbon dioxide | -29 |
| O=C(O)COCCO + C = CC(=O)O + COCCO | exchange of groups with methane | 7 |
| O=C(O)COCCl + CO = COC(=O)COCCl + O | esterification with methanol | -22 |
| O=C(O)COCF = COCF + O=C=O | loss of carbon dioxide | -33 |
| O=C(O)COCO + CN = CNC(=O)COCO + O | condensation of the acid with methylamine | -38 |
| O=CCOCC(F)(F)F + ClCl = O=CCOC(Cl)C(F)(F)F + Cl | chlorination of a saturated carbon | -119 |
| O=CCOCF + C = C=O + CCOCF | exchange of groups with methane | 29 |
| O=CCOCO + ClCl = O=CCOC(O)Cl + Cl | chlorination of a saturated carbon | -141 |
| O=[N+]([O-])COCBr + N = NCOC[N+](=O)[O-] + Br | exchange of bromine for amino | -6 |
| O=[N+]([O-])COCCO = O=CCOC[N+](=O)[O-] + [H][H] | loss of hydrogen from the alcohol | 87 |
| O=[N+]([O-])COCCl + ClCl = O=[N+]([O-])COC(Cl)Cl + Cl | chlorination of a saturated carbon | -105 |